Geometry and vibrations (computed, isolated molecules, Å, at the energy minimum)

C#CC/C=C/[C@@H]1C[C@H]1SC, C9H12S

Frequencies (harmonic, cm-1): 31, 53, 76, 105, 134, 163, 171, 226, 287, 322, 332, 364, 405, 471, 555, 644, 653, 708, 745, 805, 859, 894, 929, 936, 958, 975, 980, 984, 1014, 1072, 1091, 1106, 1118, 1179, 1218, 1240, 1267, 1305, 1329, 1339, 1357, 1420, 1474, 1474, 1488, 1491, 1723, 2175, 3035, 3044, 3083, 3126, 3132, 3144, 3146, 3149, 3156, 3167, 3240, 3463
Zero-point energy: 113.7 kcal/mol
Entropy at 298.15 K (vibrations below 60 cm^-1 counted as 60): 454.6 J/(mol K)
Rotational constants (GHz): 2.116, 0.446, 0.380

22
C#CC/C=C/[C@@H]1C[C@H]1SC C9H12S
C 4.3221 -1.1520 0.0604
C 3.5618 -0.4078 0.6267
C 2.6276 0.5016 1.2938
C 1.4198 0.7980 0.4498
C 0.1685 0.5690 0.8489
C -1.0273 0.8551 0.0409
C -2.3059 1.2712 0.7236
C -2.2034 -0.0957 0.1193
S -3.1525 -0.4228 -1.3372
C -1.9940 -1.5012 -2.1982
H 4.9951 -1.8094 -0.4311
H 2.3142 0.0665 2.2436
H 3.1574 1.4283 1.5271
H 1.6053 1.2196 -0.5321
H -0.0033 0.1376 1.8317
H -0.8494 1.2887 -0.9343
H -2.2979 1.3411 1.8013
H -2.9252 1.9941 0.2150
H -2.0997 -0.9264 0.8060
H -1.0471 -0.9899 -2.3578
H -1.8284 -2.4182 -1.6374
H -2.4374 -1.7476 -3.1599

C#CC/C=C/[C@@H]1C[C@@H]1c1cccs1, C12H12S

Frequencies (harmonic, cm-1): 16, 32, 43, 93, 128, 152, 201, 214, 270, 324, 353, 379, 421, 480, 505, 565, 620, 640, 646, 655, 701, 709, 761, 792, 843, 846, 856, 872, 891, 915, 916, 967, 995, 999, 1045, 1055, 1066, 1074, 1099, 1131, 1181, 1186, 1235, 1239, 1260, 1278, 1335, 1355, 1369, 1401, 1420, 1476, 1482, 1495, 1582, 1724, 2179, 3030, 3060, 3144, 3147, 3149, 3161, 3170, 3211, 3225, 3239, 3254, 3462
Zero-point energy: 125.4 kcal/mol
Entropy at 298.15 K (vibrations below 60 cm^-1 counted as 60): 472.2 J/(mol K)
Rotational constants (GHz): 1.013, 0.466, 0.365

25
C#CC/C=C/[C@@H]1C[C@@H]1c1cccs1 C12H12S
C -1.2901 -1.7361 2.8195
C -0.0964 -1.7458 2.6552
C 1.3477 -1.7470 2.4396
C 1.8227 -0.7474 1.4188
C 1.0435 0.1157 0.7672
C 1.5499 1.0842 -0.2182
C 0.8957 2.4388 -0.3263
C 0.7195 1.4461 -1.4382
C -0.5899 0.8003 -1.6764
C -0.8636 -0.5292 -1.8508
C -2.2380 -0.7872 -2.1051
C -2.9879 0.3543 -2.1194
S -2.0269 1.7386 -1.8238
H -2.3410 -1.7338 2.9694
H 1.6576 -2.7494 2.1347
H 1.8482 -1.5570 3.3923
H 2.8904 -0.7572 1.2272
H -0.0231 0.1184 0.9628
H 2.6179 1.0538 -0.3867
H 0.0433 2.6121 0.3149
H 1.5242 3.2978 -0.5026
H 1.2978 1.6421 -2.3316
H -0.1032 -1.2924 -1.7809
H -2.6508 -1.7716 -2.2608
H -4.0478 0.4518 -2.2811

C(=C/[C@@H]1C[C@@H]1C1CC1)/[C@@H]1CO1, C10H14O

Frequencies (harmonic, cm-1): 25, 54, 57, 101, 142, 210, 269, 283, 338, 354, 459, 494, 598, 620, 728, 779, 796, 817, 839, 841, 854, 873, 908, 929, 957, 971, 991, 1002, 1049, 1063, 1077, 1081, 1100, 1125, 1130, 1143, 1157, 1160, 1170, 1204, 1210, 1221, 1255, 1282, 1289, 1343, 1387, 1394, 1438, 1470, 1485, 1501, 1520, 1529, 1712, 3105, 3142, 3144, 3147, 3150, 3155, 3155, 3163, 3176, 3189, 3201, 3230, 3237, 3245
Zero-point energy: 136.1 kcal/mol
Entropy at 298.15 K (vibrations below 60 cm^-1 counted as 60): 436.5 J/(mol K)
Rotational constants (GHz): 3.056, 0.444, 0.424

25
C(=C/[C@@H]1C[C@@H]1C1CC1)/[C@@H]1CO1 C10H14O
C -1.7727 -1.2043 -0.2859
C -0.6730 -0.4875 -0.5463
C -0.4023 0.8949 -0.1194
C 0.4688 1.7643 -0.9983
C 0.9987 1.2848 0.3166
C 2.0908 0.2742 0.4313
C 3.5055 0.6772 0.1194
C 2.7917 -0.3064 -0.7639
C -2.9329 -0.7532 0.4982
C -3.7639 -1.7206 1.2203
O -4.2192 -1.1576 -0.0067
H -1.8505 -2.2111 -0.6786
H 0.1090 -0.9611 -1.1273
H -1.2020 1.4037 0.3977
H 0.8456 1.3054 -1.9005
H 0.2058 2.8064 -1.0953
H 1.0185 2.0333 1.0990
H 1.9765 -0.4059 1.2657
H 3.6511 1.6731 -0.2724
H 4.2964 0.3147 0.7576
H 2.5015 0.0311 -1.7469
H 3.0871 -1.3430 -0.7110
H -2.9216 0.2620 0.8726
H -4.3059 -1.4035 2.1025
H -3.5032 -2.7708 1.1716

C(=C\[C@@H]1C[C@H]1C1CC1)/[C@@H]1CO1, C10H14O

Frequencies (harmonic, cm-1): 44, 56, 79, 100, 150, 166, 217, 313, 340, 373, 446, 483, 504, 631, 729, 789, 802, 824, 829, 866, 891, 904, 919, 927, 967, 982, 994, 1022, 1050, 1061, 1072, 1075, 1100, 1111, 1126, 1144, 1148, 1163, 1176, 1202, 1214, 1216, 1253, 1267, 1279, 1323, 1361, 1403, 1430, 1450, 1474, 1504, 1522, 1524, 1721, 3108, 3125, 3139, 3142, 3143, 3149, 3149, 3154, 3155, 3166, 3208, 3229, 3232, 3241
Zero-point energy: 135.9 kcal/mol
Entropy at 298.15 K (vibrations below 60 cm^-1 counted as 60): 437.4 J/(mol K)
Rotational constants (GHz): 2.611, 0.457, 0.430

25
C(=C\[C@@H]1C[C@H]1C1CC1)/[C@@H]1CO1 C10H14O
C 0.7343 1.9128 0.7913
C 1.0001 0.6518 0.4451
C 0.0990 -0.4857 0.6803
C 0.6930 -1.8417 0.9899
C 0.0554 -1.5954 -0.3426
C -1.2269 -2.2595 -0.7179
C -2.4489 -2.1655 0.1489
C -2.4013 -1.4365 -1.1670
C 1.6586 3.0371 0.5264
C 1.8918 3.5428 -0.8321
O 2.8628 2.7287 -0.1716
H -0.1920 2.1617 1.2978
H 1.9473 0.4419 -0.0423
H -0.8294 -0.2432 1.1803
H 1.7696 -1.9077 1.0474
H 0.1508 -2.4645 1.6864
H 0.7406 -1.4575 -1.1704
H -1.0980 -3.2087 -1.2222
H -3.0765 -3.0404 0.2197
H -2.3993 -1.5765 1.0524
H -3.0133 -1.8019 -1.9771
H -2.2789 -0.3638 -1.1292
H 1.7968 3.7405 1.3410
H 2.1869 4.5734 -0.9825
H 1.3775 3.0578 -1.6521

C(=C/[C@@H]1C[C@@H]1C1CC1)/Oc1ccccc1, C14H16O

Frequencies (harmonic, cm-1): 18, 32, 44, 59, 74, 144, 167, 231, 275, 288, 314, 404, 420, 477, 480, 508, 533, 611, 623, 682, 704, 730, 767, 780, 796, 823, 840, 841, 854, 880, 909, 910, 929, 940, 974, 980, 998, 1003, 1016, 1042, 1048, 1057, 1066, 1080, 1099, 1123, 1134, 1145, 1160, 1170, 1187, 1197, 1205, 1219, 1251, 1262, 1287, 1324, 1347, 1354, 1388, 1436, 1452, 1470, 1491, 1500, 1519, 1531, 1639, 1649, 1723, 3142, 3143, 3145, 3148, 3153, 3176, 3184, 3189, 3191, 3201, 3204, 3209, 3213, 3229, 3235, 3243
Zero-point energy: 165.3 kcal/mol
Entropy at 298.15 K (vibrations below 60 cm^-1 counted as 60): 491.9 J/(mol K)
Rotational constants (GHz): 2.225, 0.206, 0.202

31
C(=C/[C@@H]1C[C@@H]1C1CC1)/Oc1ccccc1 C14H16O
C 0.9398 -0.2790 -0.0098
C 0.1069 0.5437 -0.6450
C -1.3120 0.7265 -0.3044
C -2.2887 1.1088 -1.3922
C -1.9184 2.1158 -0.3460
C -1.0830 3.3169 -0.6429
C -1.6894 4.4727 -1.3894
C -0.6056 3.6506 -2.0282
O 0.5388 -0.9910 1.0945
C 1.1267 -2.2114 1.2992
C 1.6734 -2.9718 0.2713
C 2.2314 -4.2132 0.5684
C 2.2340 -4.6970 1.8696
C 1.6707 -3.9293 2.8864
C 1.1201 -2.6874 2.6075
H 1.9816 -0.3899 -0.2797
H 0.5243 1.1291 -1.4528
H -1.6815 0.0725 0.4713
H -1.8792 1.2291 -2.3845
H -3.2770 0.6763 -1.3588
H -2.6741 2.2888 0.4103
H -0.3977 3.5857 0.1513
H -1.4509 5.4752 -1.0693
H -2.6940 4.3351 -1.7615
H -0.8915 3.0022 -2.8421
H 0.3751 4.0912 -2.1242
H 1.6460 -2.6125 -0.7469
H 2.6572 -4.8048 -0.2297
H 2.6656 -5.6621 2.0910
H 1.6655 -4.2966 3.9030
H 0.6858 -2.0742 3.3838